Proton affinities (calculated, isolated molecules, 298.15 K, machine-learned potential, ±2 kJ/mol)

**C=Cc1cc(N)[nH]n1**

ion formed,atom,proton affinity (kJ/mol)
C=Cc1cc(N)[nH][nH+]1,N,943
C=Cc1cc([NH3+])[nH]n1,N,828

**CN(C)COCOCS(C)=O**

ion formed,atom,proton affinity (kJ/mol)
C[NH+](C)COCOCS(C)=O,N,1021

**CC(=O)OC(O)C(O)C[N+](=O)[O-]**

ion formed,atom,proton affinity (kJ/mol)
CC(=[OH+])OC(O)C(O)C[N+](=O)[O-],O,821
CC(=O)OC([OH2+])C(O)C[N+](=O)[O-],O,804
CC(=O)[OH+]C(O)C(O)C[N+](=O)[O-],O,753

**CC(CCCO)C(=O)N=[N+]=[N-]**

ion formed,atom,proton affinity (kJ/mol)
CC(CCCO)C(=[OH+])N=[N+]=[N-],O,902